Geometry and vibrations, computed (gas phase, Å, at the energy minimum)

CC(=O)Cc1cc(CCO)on1, C8H11NO3

23
CC(=O)Cc1cc(CCO)on1
C 1.7516 3.1651 -0.8136
C 0.5491 3.0556 0.0811
O -0.4583 3.7037 -0.0867
C 0.6454 2.0464 1.2182
C 0.3598 0.6808 0.6859
C -0.8571 0.1915 0.1340
C -0.5666 -1.0819 -0.2261
C -1.3584 -2.1907 -0.8185
C -1.3655 -3.4387 0.0633
O -0.1238 -4.1098 0.0712
O 0.7226 -1.3520 0.0746
N 1.3056 -0.2223 0.6554
H 2.1099 2.1732 -1.0885
H 1.5095 3.7461 -1.6973
H 2.5563 3.6549 -0.2630
H 1.6447 2.0461 1.6512
H -0.0890 2.3178 1.9733
H -1.7884 0.7167 0.0240
H -2.3783 -1.8342 -0.9605
H -0.9532 -2.4569 -1.7958
H -2.0877 -4.1495 -0.3321
H -1.6765 -3.1693 1.0774
H 0.5483 -3.4928 0.3726

Vibrational wavenumbers, cm⁻¹: 23, 35, 41, 79, 123, 138, 142, 232, 277, 352, 369, 401, 422, 472, 505, 549, 613, 688, 706, 766, 813, 828, 863, 901, 929, 957, 1001, 1015, 1040, 1050, 1072, 1100, 1148, 1170, 1206, 1220, 1257, 1307, 1319, 1362, 1394, 1399, 1439, 1459, 1469, 1472, 1479, 1485, 1518, 1532, 1653, 1779, 3015, 3043, 3057, 3072, 3111, 3112, 3113, 3138, 3168, 3276, 3819
Zero-point energy: 487 kJ/mol
Entropy at 298.15 K (vibrations below 60 cm^-1 counted as 60): 463.4 J/(mol K)
Rotational constants (GHz): 2.633, 0.416, 0.392

COC(=O)[C@]12C[C@@H](O)CO[C@H]1O2, C7H10O5

22
COC(=O)[C@]12C[C@@H](O)CO[C@H]1O2
C -1.3905 -1.6087 -3.1310
O -1.1656 -0.6678 -2.0725
C -0.1159 -0.9516 -1.3016
O 0.5959 -1.9136 -1.4410
C 0.0720 0.0525 -0.2005
C 1.3584 -0.0516 0.5684
C 1.3450 0.8882 1.7715
O 1.5891 2.2317 1.4154
C 0.0385 0.7264 2.5256
O -1.1075 1.0764 1.7399
C -1.1121 0.6484 0.4454
O -0.3601 1.3974 -0.5014
H -0.5247 -1.6466 -3.7859
H -2.2602 -1.2426 -3.6628
H -1.5733 -2.5983 -2.7213
H 2.1990 0.1872 -0.0827
H 1.4791 -1.0840 0.8971
H 2.1505 0.6070 2.4501
H 0.9459 2.4627 0.7359
H -0.0642 -0.3091 2.8633
H 0.0095 1.3910 3.3835
H -2.1087 0.4051 0.1045

Vibrational wavenumbers, cm⁻¹: 41, 79, 127, 147, 159, 205, 235, 275, 330, 351, 383, 434, 465, 475, 516, 610, 636, 747, 776, 822, 835, 888, 915, 935, 966, 997, 1015, 1093, 1109, 1144, 1186, 1187, 1200, 1224, 1245, 1262, 1322, 1339, 1355, 1363, 1396, 1407, 1449, 1458, 1481, 1487, 1497, 1507, 1508, 1791, 3026, 3064, 3069, 3080, 3115, 3141, 3152, 3187, 3193, 3773
Zero-point energy: 462 kJ/mol
Entropy at 298.15 K (vibrations below 60 cm^-1 counted as 60): 432.6 J/(mol K)
Rotational constants (GHz): 2.105, 0.616, 0.563

COC(=O)c1ccc(O)c(NCC[C@H]2CN[C@H](OC)C2)n1, C14H21N3O4

42
COC(=O)c1ccc(O)c(NCC[C@H]2CN[C@H](OC)C2)n1
C -2.2274 2.6890 0.9284
O -1.2682 2.1613 0.0076
C -0.9256 3.0063 -0.9696
O -1.3900 4.1146 -1.0920
C 0.1121 2.4451 -1.8822
C 0.6770 3.2790 -2.8298
C 1.6990 2.7741 -3.6343
C 2.0835 1.4647 -3.4590
O 3.1009 0.9354 -4.1904
C 1.3996 0.6700 -2.5131
N 1.7973 -0.6612 -2.3729
C 1.0755 -1.4696 -1.3901
C 1.5583 -1.2001 0.0258
C 0.6713 -1.8734 1.0640
C 1.1694 -1.6463 2.5073
N 0.1192 -0.8344 3.1338
C -1.1198 -1.2192 2.5390
O -1.5373 -2.4855 3.0615
C -2.8794 -2.7839 2.7572
C -0.7652 -1.3071 1.0633
N 0.4546 1.1551 -1.7319
H -2.3387 1.9298 1.6944
H -1.8666 3.6194 1.3587
H -3.1736 2.8727 0.4255
H 0.3396 4.3006 -2.9087
H 2.2079 3.3868 -4.3641
H 3.4634 0.1962 -3.6883
H 1.8742 -1.1198 -3.2697
H 0.0028 -1.2762 -1.4585
H 1.2510 -2.5152 -1.6449
H 2.5899 -1.5464 0.1219
H 1.5520 -0.1241 0.2081
H 0.6398 -2.9466 0.8663
H 1.3085 -2.6037 3.0154
H 2.1163 -1.1064 2.5267
H 0.0947 -0.9335 4.1389
H -1.9050 -0.4878 2.7597
H -3.0422 -2.8992 1.6818
H -3.5503 -2.0012 3.1267
H -3.1226 -3.7206 3.2505
H -0.7781 -0.3081 0.6241
H -1.4678 -1.9305 0.5130

Vibrational wavenumbers, cm⁻¹: 6, 22, 35, 43, 50, 82, 90, 103, 124, 145, 152, 158, 168, 208, 212, 232, 274, 300, 327, 337, 354, 357, 382, 410, 430, 443, 468, 475, 515, 554, 590, 600, 640, 660, 692, 739, 768, 777, 802, 821, 835, 846, 861, 870, 884, 942, 950, 974, 984, 992, 1011, 1028, 1057, 1069, 1099, 1121, 1125, 1135, 1151, 1163, 1167, 1185, 1186, 1208, 1216, 1226, 1232, 1237, 1263, 1280, 1283, 1294, 1301, 1329, 1330, 1336, 1351, 1376, 1386, 1407, 1417, 1428, 1461, 1463, 1468, 1480, 1482, 1490, 1494, 1496, 1501, 1506, 1507, 1518, 1525, 1530, 1627, 1663, 1772, 2993, 3009, 3021, 3032, 3040, 3046, 3048, 3062, 3062, 3075, 3081, 3101, 3117, 3136, 3145, 3173, 3207, 3230, 3550, 3556, 3763
Zero-point energy: 930 kJ/mol
Entropy at 298.15 K (vibrations below 60 cm^-1 counted as 60): 628.1 J/(mol K)
Rotational constants (GHz): 0.437, 0.187, 0.142

NC[C@H]1C[C@@H](C2CC2)C(=O)O1, C8H13NO2

24
NC[C@H]1C[C@@H](C2CC2)C(=O)O1
N 2.1369 -0.2102 -2.3084
C 1.6249 -1.5339 -1.9799
C 0.4176 -1.4178 -1.0745
C 0.6414 -0.6745 0.2359
C -0.7091 -0.0136 0.4844
C -0.6845 1.2520 1.2867
C -0.7573 1.1632 2.7862
C -1.9223 1.7000 1.9998
C -1.2415 0.1819 -0.9278
O -2.1028 0.9221 -1.3014
O -0.5835 -0.6482 -1.7780
H 3.0023 -0.2855 -2.8234
H 1.4753 0.2689 -2.9051
H 1.3427 -2.1280 -2.8551
H 2.3960 -2.0864 -1.4406
H -0.0011 -2.4116 -0.8978
H 0.9497 -1.3427 1.0367
H 1.4080 0.0856 0.0879
H -1.3925 -0.7251 0.9623
H -0.0536 2.0305 0.8777
H -0.1702 1.8576 3.3665
H -0.8553 0.1784 3.2202
H -2.1214 2.7590 2.0436
H -2.7997 1.0784 1.9041

Vibrational wavenumbers, cm⁻¹: 50, 63, 82, 145, 169, 236, 250, 293, 312, 337, 397, 529, 577, 609, 644, 721, 772, 816, 839, 864, 868, 910, 940, 956, 978, 1008, 1024, 1053, 1062, 1074, 1128, 1132, 1134, 1172, 1193, 1199, 1217, 1224, 1235, 1273, 1309, 1320, 1342, 1376, 1420, 1433, 1444, 1476, 1502, 1507, 1522, 1656, 1846, 3006, 3016, 3044, 3072, 3077, 3131, 3142, 3153, 3161, 3230, 3246, 3515, 3602
Zero-point energy: 545 kJ/mol
Entropy at 298.15 K (vibrations below 60 cm^-1 counted as 60): 428.2 J/(mol K)
Rotational constants (GHz): 2.098, 0.699, 0.599

CC#CCC(=O)OC(=O)COC(F)(F)F, C8H7F3O4

22
CC#CCC(=O)OC(=O)COC(F)(F)F
C 3.2110 0.4253 -0.9939
C 1.9563 1.1407 -0.7891
C 0.9175 1.7257 -0.6169
C -0.3649 2.3932 -0.4091
C -1.4276 1.4136 0.0218
O -2.4449 1.1700 -0.5565
O -1.1041 0.8569 1.2305
C -1.8185 -0.2463 1.6544
O -2.2192 -0.3102 2.7718
C -1.9980 -1.3724 0.6531
O -1.0046 -1.3911 -0.3676
C 0.1114 -2.0696 -0.0479
F 0.6842 -1.6083 1.0681
F -0.1293 -3.3684 0.1551
F 0.9651 -1.9548 -1.0438
H 3.3118 -0.3778 -0.2665
H 4.0592 1.0976 -0.8829
H 3.2448 -0.0113 -1.9899
H -0.7150 2.8730 -1.3193
H -0.2724 3.1498 0.3720
H -2.0158 -2.3061 1.2097
H -2.9470 -1.2297 0.1469

Vibrational wavenumbers, cm⁻¹: 22, 34, 47, 60, 67, 74, 81, 106, 167, 190, 238, 246, 288, 345, 365, 402, 438, 445, 496, 521, 592, 601, 626, 672, 700, 709, 792, 818, 870, 945, 969, 1052, 1057, 1059, 1107, 1168, 1175, 1197, 1201, 1253, 1287, 1324, 1327, 1341, 1400, 1420, 1468, 1486, 1490, 1491, 1828, 1860, 2330, 3052, 3060, 3105, 3129, 3130, 3131, 3171
Zero-point energy: 389 kJ/mol
Entropy at 298.15 K (vibrations below 60 cm^-1 counted as 60): 531.7 J/(mol K)
Rotational constants (GHz): 0.655, 0.619, 0.389

C1CS[C@H]2CCC[C@H]3CNC[C@@H]3[C@H]2C1, C12H21NS

35
C1CS[C@H]2CCC[C@H]3CNC[C@@H]3[C@H]2C1
C -1.4576 -0.1956 -2.9476
C -2.6975 -0.7103 -2.2379
S -3.0579 0.2560 -0.7577
C -1.4840 0.0740 0.1331
C -1.3261 -1.2704 0.8641
C -0.7562 -1.0924 2.2743
C 0.6983 -0.6298 2.3536
C 1.0428 0.5786 1.4930
C 2.4573 1.1194 1.7116
N 2.7746 1.9075 0.5219
C 2.1973 1.1356 -0.5887
C 1.0456 0.2643 -0.0127
C -0.2856 0.4559 -0.7488
C -0.2246 -0.3257 -2.0641
H -1.6120 0.8489 -3.2264
H -1.3058 -0.7639 -3.8683
H -3.5847 -0.6235 -2.8638
H -2.5799 -1.7626 -1.9703
H -1.5899 0.8470 0.8976
H -2.3060 -1.7403 0.9474
H -0.6990 -1.9532 0.2844
H -0.8499 -2.0345 2.8181
H -1.3896 -0.3717 2.8002
H 0.9342 -0.4131 3.3991
H 1.3577 -1.4504 2.0521
H 0.3433 1.3972 1.6993
H 3.1633 0.2853 1.7763
H 2.5613 1.7183 2.6151
H 2.2811 2.7892 0.5908
H 2.9760 0.5043 -1.0178
H 1.8525 1.8097 -1.3731
H 1.3282 -0.7886 -0.1156
H -0.4010 1.5191 -0.9892
H 0.6603 0.0006 -2.6159
H -0.0664 -1.3851 -1.8344

Vibrational wavenumbers, cm⁻¹: 78, 86, 124, 146, 187, 216, 246, 287, 305, 320, 326, 358, 379, 399, 454, 468, 526, 586, 614, 689, 704, 764, 791, 821, 839, 856, 865, 888, 918, 937, 947, 956, 976, 985, 996, 1025, 1052, 1071, 1081, 1096, 1104, 1115, 1119, 1137, 1146, 1166, 1172, 1196, 1235, 1245, 1259, 1272, 1292, 1299, 1305, 1314, 1323, 1325, 1331, 1340, 1355, 1357, 1373, 1383, 1384, 1392, 1398, 1401, 1408, 1469, 1471, 1484, 1489, 1493, 1496, 1500, 1503, 1513, 2997, 3001, 3006, 3010, 3015, 3017, 3022, 3027, 3032, 3035, 3044, 3046, 3054, 3060, 3070, 3078, 3086, 3091, 3103, 3104, 3508
Zero-point energy: 839 kJ/mol
Entropy at 298.15 K (vibrations below 60 cm^-1 counted as 60): 456.6 J/(mol K)
Rotational constants (GHz): 1.024, 0.455, 0.356